Bond dissociation enthalpies (computed, gas phase, 298.15 K, some bonds left out, ±0.02 eV):

**O=Cc1n[nH]c(O)n1**

| bond | radicals formed | bond dissociation enthalpy (eV) |
| --- | --- | --- |
| C-O | O=Cc1n[c][nH]n1 + hydroxyl radical, [OH] | 5.272 |
| N-H | O=CC1=N[N]C(O)=N1 + hydrogen atom, [H] | 4.436 |
| C-C | formyl radical, [CH]=O + Oc1n[c]n[nH]1 | 4.434 |
| C-H | O=[C]c1n[nH]c(O)n1 + hydrogen atom, [H] | 3.998 |
| O-H | [O]c1nc(C=O)n[nH]1 + hydrogen atom, [H] | 3.843 |

**O=C(CF)Nc1cccc(S)c1**

| bond | radicals formed | bond dissociation enthalpy (eV) |
| --- | --- | --- |
| C-N | [NH]C(=O)CF + Sc1c[c]ccc1 | 4.971 |
| C-H | O=C(CF)Nc1[c]ccc(S)c1 + hydrogen atom, [H] | 4.945 |
| C-H | O=C(CF)Nc1cc[c]c(S)c1 + hydrogen atom, [H] | 4.942 |
| C-H | O=C(CF)Nc1[c]c(S)ccc1 + hydrogen atom, [H] | 4.914 |
| C-H | O=C(CF)Nc1c[c]cc(S)c1 + hydrogen atom, [H] | 4.900 |
| C-F | [CH2]C(=O)Nc1cccc(S)c1 + fluorine atom, [F] | 4.691 |
| N-H | O=C(CF)[N]c1cccc(S)c1 + hydrogen atom, [H] | 4.378 |
| C-H | O=C([CH]F)Nc1cccc(S)c1 + hydrogen atom, [H] | 4.129 |
| C-C | O=[C]Nc1cccc(S)c1 + [CH2]F | 3.864 |
| C-S | O=C(CF)Nc1c[c]ccc1 + sulfanyl radical, [SH] | 3.816 |
| C-N | O=[C]CF + [NH]c1cccc(S)c1 | 3.796 |
| S-H | O=C(CF)Nc1cccc([S])c1 + hydrogen atom, [H] | 3.512 |

**COc1ccc2ccncc2c1C**

| bond | radicals formed | bond dissociation enthalpy (eV) |
| --- | --- | --- |
| C-H | COc1c[c]c2ccncc2c1C + hydrogen atom, [H] | 4.917 |
| C-H | COc1ccc2[c]cncc2c1C + hydrogen atom, [H] | 4.910 |
| C-H | COc1[c]cc2ccncc2c1C + hydrogen atom, [H] | 4.841 |
| C-H | COc1ccc2c[c]ncc2c1C + hydrogen atom, [H] | 4.723 |
| C-C | COc1[c]c2cnccc2cc1 + methyl radical, [CH3] | 4.417 |
| C-O | methoxy radical, C[O] + Cc1[c]ccc2ccncc12 | 4.351 |
| C-H | [CH2]Oc1ccc2ccncc2c1C + hydrogen atom, [H] | 4.210 |
| C-H | [CH2]c1c(OC)ccc2ccncc12 + hydrogen atom, [H] | 3.773 |
| C-O | methyl radical, [CH3] + Cc1c([O])ccc2ccncc12 | 2.594 |

**CCC#CCCF**

| bond | radicals formed | bond dissociation enthalpy (eV) |
| --- | --- | --- |
| C-C | [C]#CCC + [CH2]CF | 5.416 |
| C-C | ethyl radical, [CH2]C + [C]#CCCF | 5.392 |
| C-F | [CH2]CC#CCC + fluorine atom, [F] | 4.933 |
| C-H | [CH2]CC#CCCF + hydrogen atom, [H] | 4.438 |
| C-H | CCC#CC[CH]F + hydrogen atom, [H] | 4.362 |
| C-H | CCC#C[CH]CF + hydrogen atom, [H] | 3.898 |
| C-H | C[CH]C#CCCF + hydrogen atom, [H] | 3.842 |
| C-C | [CH2]C#CCC + [CH2]F | 3.489 |
| C-C | methyl radical, [CH3] + [CH2]C#CCCF | 3.414 |

**COC(=O)c1cc2cccc(SC)c2[nH]1**

| bond | radicals formed | bond dissociation enthalpy (eV) |
| --- | --- | --- |
| C-H | COC(=O)c1[c]c2cccc(SC)c2[nH]1 + hydrogen atom, [H] | 5.224 |
| C-C | CO[C]=O + CSc1cccc2c[c][nH]c12 | 5.045 |
| C-H | COC(=O)c1cc2[c]ccc(SC)c2[nH]1 + hydrogen atom, [H] | 4.918 |
| C-H | COC(=O)c1cc2c[c]cc(SC)c2[nH]1 + hydrogen atom, [H] | 4.903 |
| C-H | COC(=O)c1cc2cc[c]c(SC)c2[nH]1 + hydrogen atom, [H] | 4.901 |
| C-O | methoxy radical, C[O] + CSc1cccc2cc([C]=O)[nH]c12 | 4.388 |
| C-H | [CH2]OC(=O)c1cc2cccc(SC)c2[nH]1 + hydrogen atom, [H] | 4.304 |
| N-H | COC(=O)C1=Cc2cccc(SC)c2[N]1 + hydrogen atom, [H] | 4.194 |
| C-H | [CH2]Sc1cccc2cc(C(=O)OC)[nH]c12 + hydrogen atom, [H] | 4.077 |
| C-O | methyl radical, [CH3] + CSc1cccc2cc(C([O])=O)[nH]c12 | 3.889 |
| C-S | COC(=O)c1cc2ccc[c]c2[nH]1 + C[S] | 3.844 |
| C-S | COC(=O)c1cc2cccc([S])c2[nH]1 + methyl radical, [CH3] | 2.764 |

**Cc1ccc(CC(N)(C#N)C(C)(C)C)cc1**

| bond | radicals formed | bond dissociation enthalpy (eV) |
| --- | --- | --- |
| C-H | Cc1[c]cc(CC(N)(C#N)C(C)(C)C)cc1 + hydrogen atom, [H] | 4.881 |
| C-H | Cc1c[c]c(CC(N)(C#N)C(C)(C)C)cc1 + hydrogen atom, [H] | 4.878 |
| C-C | Cc1ccc(C[C](N)C(C)(C)C)cc1 + [C]#N | 4.873 |
| C-C | Cc1cc[c]cc1 + [CH2]C(N)(C#N)C(C)(C)C | 4.541 |
| C-C | methyl radical, [CH3] + CC(C)(C)C(N)(C#N)Cc1cc[c]cc1 | 4.489 |
| N-H | Cc1ccc(CC([NH])(C#N)C(C)(C)C)cc1 + hydrogen atom, [H] | 4.437 |
| C-H | [CH2]C(C)(C)C(N)(C#N)Cc1ccc(C)cc1 + hydrogen atom, [H] | 4.401 |
| C-H | [CH2]c1ccc(CC(N)(C#N)C(C)(C)C)cc1 + hydrogen atom, [H] | 3.974 |
| C-H | Cc1ccc([CH]C(N)(C#N)C(C)(C)C)cc1 + hydrogen atom, [H] | 3.946 |
| C-C | C[C](C)C(N)(C#N)Cc1ccc(C)cc1 + methyl radical, [CH3] | 3.745 |
| C-N | Cc1ccc(C[C](C#N)C(C)(C)C)cc1 + amino radical, [NH2] | 3.347 |
| C-C | Cc1ccc(C[C](N)C#N)cc1 + tert-butyl radical, C[C](C)C | 3.033 |
| C-C | [CH2]c1ccc(C)cc1 + CC(C)(C)[C](N)C#N | 2.682 |

**O=C(O)c1ccccc1-c1ccccc1**

| bond | radicals formed | bond dissociation enthalpy (eV) |
| --- | --- | --- |
| C-C | O=C(O)c1[c]cccc1 + phenyl radical, [c]1ccccc1 | 4.963 |
| C-H | O=C(O)c1[c]cccc1-c1ccccc1 + hydrogen atom, [H] | 4.927 |
| C-H | O=C(O)c1c[c]ccc1-c1ccccc1 + hydrogen atom, [H] | 4.914 |
| C-H | O=C(O)c1ccc[c]c1-c1ccccc1 + hydrogen atom, [H] | 4.907 |
| C-H | O=C(O)c1ccccc1-c1[c]cccc1 + hydrogen atom, [H] | 4.904 |
| C-H | O=C(O)c1ccccc1-c1cc[c]cc1 + hydrogen atom, [H] | 4.897 |
| C-H | O=C(O)c1cc[c]cc1-c1ccccc1 + hydrogen atom, [H] | 4.889 |
| C-H | O=C(O)c1ccccc1-c1c[c]ccc1 + hydrogen atom, [H] | 4.885 |
| O-H | [O]C(=O)c1ccccc1-c1ccccc1 + hydrogen atom, [H] | 4.659 |
| C-O | O=[C]c1ccccc1-c1ccccc1 + hydroxyl radical, [OH] | 4.609 |
| C-C | O=[C]O + [c]1ccccc1-c1ccccc1 | 4.428 |

**C1CSCCC2CCNCCC2C1**

| bond | radicals formed | bond dissociation enthalpy (eV) |
| --- | --- | --- |
| C-H | [CH]1CNCCC2CCCSCCC12 + hydrogen atom, [H] | 4.181 |
| C-H | [CH]1CNCCC2CCSCCCC12 + hydrogen atom, [H] | 4.144 |
| C-H | [CH]1CSCCCC2CCNCCC12 + hydrogen atom, [H] | 4.115 |
| C-H | [CH]1CCSCCC2CCNCCC12 + hydrogen atom, [H] | 4.112 |
| C-H | [CH]1CSCCC2CCNCCC2C1 + hydrogen atom, [H] | 4.077 |
| N-H | C1CSCCC2CC[N]CCC2C1 + hydrogen atom, [H] | 4.065 |
| C-H | C1CSCC[C]2CCNCCC2C1 + hydrogen atom, [H] | 4.016 |
| C-H | [CH]1CC2CCNCCC2CCCS1 + hydrogen atom, [H] | 3.960 |
| C-H | [CH]1CC2CCSCCCC2CCN1 + hydrogen atom, [H] | 3.927 |
| C-H | [CH]1CCC2CCNCCC2CCS1 + hydrogen atom, [H] | 3.896 |
| C-H | [CH]1CC2CCCSCCC2CCN1 + hydrogen atom, [H] | 3.871 |
| C-H | C1CSCCC2CCNCC[C]2C1 + hydrogen atom, [H] | 3.833 |